## Conformers, calculated (gas phase, atoms numbered as in the SMILES, hydrogens last, ±0.004 eV)

### CNCc1cc(N)cn1CCO/C=N/O

conformer: shape, ΔE (eV)
1: C1-N2-C3-C4 174°; N2-C3-C4-C5 -115°; C5-C6-N7-H23 -162°; C8-N9-C10-C11 -76°; N9-C10-C11-O12 -67°, 0.000
2: C1-N2-C3-C4 -175°; N2-C3-C4-C5 114°; C5-C6-N7-H23 163°; C8-N9-C10-C11 -79°; N9-C10-C11-O12 71°, 0.003
3: C1-N2-C3-C4 -174°; N2-C3-C4-C5 113°; C5-C6-N7-H23 -41°; C8-N9-C10-C11 85°; N9-C10-C11-O12 -179°, 0.032
4: C1-N2-C3-C4 67°; N2-C3-C4-C5 -116°; C5-C6-N7-H23 41°; C8-N9-C10-C11 -84°; N9-C10-C11-O12 -178°, 0.049

### CNCc1cc(N)cn1CCO/C=N\O

1: C1-N2-C3-C4 -176°; N2-C3-C4-C5 119°; C5-C6-N7-H23 160°; C8-N9-C10-C11 74°; N9-C10-C11-O12 65°, 0.000
2: C1-N2-C3-C4 -67°; N2-C3-C4-C5 122°; C5-C6-N7-H23 161°; C8-N9-C10-C11 74°; N9-C10-C11-O12 65°, 0.004
3: C1-N2-C3-C4 66°; N2-C3-C4-C5 -117°; C5-C6-N7-H23 -38°; C8-N9-C10-C11 -89°; N9-C10-C11-O12 63°, 0.063
4: C1-N2-C3-C4 175°; N2-C3-C4-C5 -114°; C5-C6-N7-H23 164°; C8-N9-C10-C11 -84°; N9-C10-C11-O12 -178°, 0.150

### CNCc1ccc(C(C)C)c(C#COC)c1

1: C1-N2-C3-C4 72°; N2-C3-C4-C5 -136°; C6-C7-C8-C9 26°, 0.000
2: C1-N2-C3-C4 -72°; N2-C3-C4-C5 134°; C6-C7-C8-C9 -26°, 0.003
3: C1-N2-C3-C4 176°; N2-C3-C4-C5 58°; C6-C7-C8-C9 -52°, 0.019
4: C1-N2-C3-C4 -71°; N2-C3-C4-C5 -51°; C6-C7-C8-C9 -59°, 0.020
5: C1-N2-C3-C4 176°; N2-C3-C4-C5 -121°; C6-C7-C8-C9 -61°, 0.022

### CNCc1ccccc1[N+](=O)[O-]

1: C1-N2-C3-C4 180°; N2-C3-C4-C5 -87°; C8-C9-N10-O11 143°, 0.000
2: C1-N2-C3-C4 60°; N2-C3-C4-C5 -95°; C8-C9-N10-O11 -31°; hydrogen bond N2-H···O12 2.26 Å, 0.005
3: C1-N2-C3-C4 -176°; N2-C3-C4-C5 17°; C8-C9-N10-O11 148°, 0.022
4: C1-N2-C3-C4 76°; N2-C3-C4-C5 -120°; C8-C9-N10-O11 -134°, 0.024